Vibrations (calculated, gas phase, harmonic):

**CCO[C@H]1CC[C@@H](B(O)O)[C@H](N(C)C)[C@@H]1CN, C11H25BN2O3**

Vibrational wavenumbers, cm⁻¹: 32, 39, 44, 57, 60, 102, 112, 131, 172, 182, 196, 225, 236, 248, 256, 268, 269, 285, 292, 323, 348, 391, 402, 418, 436, 502, 505, 511, 530, 548, 626, 633, 677, 775, 814, 821, 825, 851, 885, 902, 917, 940, 951, 985, 1006, 1020, 1051, 1065, 1074, 1076, 1090, 1099, 1112, 1127, 1131, 1134, 1157, 1165, 1186, 1190, 1193, 1208, 1233, 1248, 1271, 1304, 1305, 1320, 1325, 1340, 1374, 1377, 1385, 1390, 1396, 1402, 1404, 1406, 1412, 1421, 1446, 1447, 1453, 1476, 1478, 1489, 1490, 1492, 1498, 1508, 1508, 1519, 1533, 1535, 1662, 2968, 2983, 2987, 3002, 3003, 3011, 3019, 3024, 3027, 3033, 3049, 3067, 3068, 3074, 3075, 3088, 3115, 3123, 3129, 3135, 3142, 3438, 3503, 3594, 3905
Zero-point energy: 988.2 kJ/mol
Entropy at 298.15 K (vibrations below 60 cm^-1 counted as 60): 591.3 J/(mol K)
Rotational constants (GHz): 0.523, 0.341, 0.306

**CC(C)c1nc[nH]n1, C5H9N3**

Vibrational wavenumbers, cm⁻¹: 45, 147, 206, 229, 271, 320, 415, 491, 535, 664, 679, 789, 871, 907, 938, 980, 991, 997, 1081, 1097, 1143, 1163, 1203, 1293, 1330, 1351, 1367, 1401, 1419, 1485, 1488, 1495, 1499, 1509, 1527, 1569, 3038, 3039, 3067, 3116, 3119, 3120, 3126, 3266, 3683
Zero-point energy: 379.6 kJ/mol
Entropy at 298.15 K (vibrations below 60 cm^-1 counted as 60): 361.1 J/(mol K)
Rotational constants (GHz): 4.482, 1.430, 1.410

**COc1ccc(C(N)=O)cc1N, C8H10N2O2**

Vibrational wavenumbers, cm⁻¹: 59, 74, 127, 166, 198, 242, 257, 319, 327, 348, 372, 402, 455, 471, 519, 540, 562, 595, 608, 637, 709, 739, 767, 780, 821, 912, 931, 954, 1067, 1099, 1115, 1135, 1176, 1184, 1217, 1266, 1306, 1318, 1374, 1385, 1481, 1483, 1506, 1518, 1560, 1625, 1630, 1648, 1668, 1753, 3026, 3097, 3160, 3191, 3195, 3221, 3573, 3596, 3683, 3726
Zero-point energy: 465.8 kJ/mol
Entropy at 298.15 K (vibrations below 60 cm^-1 counted as 60): 435.8 J/(mol K)
Rotational constants (GHz): 2.073, 0.549, 0.440